# Computed effects of one substituent (gas phase, 298.15 K, ±2 kJ/mol)

## Addition of hydrogen cyanide to the carbonyl group with C#N

substituent: molecule, product, reaction enthalpy (kJ/mol)
methoxymethyl: COCCC(=O)C(F)(F)F, COCCC(O)(C#N)C(F)(F)F, -69.2
cyclopropyl: O=C(CC1CC1)C(F)(F)F, N#CC(O)(CC1CC1)C(F)(F)F, -59.8
carboxy: O=C(O)CC(=O)C(F)(F)F, N#CC(O)(CC(=O)O)C(F)(F)F, -70.4
cyano: N#CCC(=O)C(F)(F)F, N#CCC(O)(C#N)C(F)(F)F, -56.5
phenoxy: O=C(COc1ccccc1)C(F)(F)F, N#CC(O)(COc1ccccc1)C(F)(F)F, -65.3
H: CC(=O)C(F)(F)F, CC(O)(C#N)C(F)(F)F, -56.5
dimethylphosphino: CP(C)CC(=O)C(F)(F)F, CP(C)CC(O)(C#N)C(F)(F)F, -53.7

carboxymethyl: CC(C=O)CC(=O)O, CC(CC(=O)O)C(O)C#N, -60.9
propargyl: C#CCC(C)C=O, C#CCC(C)C(O)C#N, -62.7
isopropyl: CC(C)C(C)C=O, CC(C)C(C)C(O)C#N, -54.5
hydroxy: CC(O)C=O, CC(O)C(O)C#N, -60.9
methylthio: CSC(C)C=O, CSC(C)C(O)C#N, -57.4
4-methylphenyl: Cc1ccc(C(C)C=O)cc1, Cc1ccc(C(C)C(O)C#N)cc1, -61.5
carboxy: CC(C=O)C(=O)O, CC(C(=O)O)C(O)C#N, -65.4
ethyl: CCC(C)C=O, CCC(C)C(O)C#N, -57.3
formyl: CC(C=O)C=O, CC(C=O)C(O)C#N, -65.5
2-thienyl: CC(C=O)c1cccs1, CC(c1cccs1)C(O)C#N, -62.1
dihydroxyboryl: CC(C=O)B(O)O, CC(B(O)O)C(O)C#N, -46.8
isopropenyl: C=C(C)C(C)C=O, C=C(C)C(C)C(O)C#N, -57.3
fluoromethyl: CC(C=O)CF, CC(CF)C(O)C#N, -60.8
amino: CC(N)C=O, CC(N)C(O)C#N, -71.1
mercapto: CC(S)C=O, CC(S)C(O)C#N, -56.4
methoxymethyl: COCC(C)C=O, COCC(C)C(O)C#N, -72.0
bromo: CC(Br)C=O, CC(Br)C(O)C#N, -61.0
4-aminophenyl: CC(C=O)c1ccc(N)cc1, CC(c1ccc(N)cc1)C(O)C#N, -62.4
nitro: CC(C=O)[N+](=O)[O-], CC(C(O)C#N)[N+](=O)[O-], -63.7
allyl: C=CCC(C)C=O, C=CCC(C)C(O)C#N, -59.4

## Hydration of the carbonyl group with O

dimethylamino: CN(C)CC(O)CC=O, CN(C)CC(O)CC(O)O, -35.3
methylsulfonyl: CS(=O)(=O)CC(O)CC=O, CS(=O)(=O)CC(O)CC(O)O, -26.9
ethynyl: C#CCC(O)CC=O, C#CCC(O)CC(O)O, -34.4
H: CC(O)CC=O, CC(O)CC(O)O, -31.1
fluoro: O=CCC(O)CF, OC(O)CC(O)CF, -32.6
benzyl: O=CCC(O)CCc1ccccc1, OC(O)CC(O)CCc1ccccc1, -24.4
acetamido: CC(=O)NCC(O)CC=O, CC(=O)NCC(O)CC(O)O, -24.0